**Computed enthalpies of homolysis (isolated molecules, 298.15 K, some bonds left out, from a machine-learned potential, ±0.5 kcal/mol)**

**COC1CCCC(C(=O)O)O1**

| bond | radicals formed | enthalpy of homolysis (kcal/mol) |
| --- | --- | --- |
| O-H | COC1CCCC(C([O])=O)O1 + hydrogen atom ([H]) | 110.8 |
| C-O | COC1CCCC([C]=O)O1 + hydroxyl radical ([OH]) | 109.6 |
| C-H | COC1[CH]CCC(C(=O)O)O1 + hydrogen atom ([H]) | 101.4 |
| C-H | COC1CC[CH]C(C(=O)O)O1 + hydrogen atom ([H]) | 100.5 |
| C-H | COC1C[CH]CC(C(=O)O)O1 + hydrogen atom ([H]) | 99.9 |
| C-H | [CH2]OC1CCCC(C(=O)O)O1 + hydrogen atom ([H]) | 97.6 |
| C-H | CO[C]1CCCC(C(=O)O)O1 + hydrogen atom ([H]) | 96.8 |
| C-O | methoxy radical (C[O]) + O=C(O)C1CCC[CH]O1 | 91.9 |
| C-C | COC1CCC[CH]O1 + O=[C]O | 89.3 |
| C-H | COC1CCC[C](C(=O)O)O1 + hydrogen atom ([H]) | 87.6 |
| C-O | methyl radical ([CH3]) + [O]C1CCCC(C(=O)O)O1 | 85.0 |

**COC1CCCC(C(C)(C)C)O1**

| bond | radicals formed | enthalpy of homolysis (kcal/mol) |
| --- | --- | --- |
| C-H | [CH2]C(C)(C)C1CCCC(OC)O1 + hydrogen atom ([H]) | 101.9 |
| C-H | COC1[CH]CCC(C(C)(C)C)O1 + hydrogen atom ([H]) | 101.2 |
| C-H | COC1CC[CH]C(C(C)(C)C)O1 + hydrogen atom ([H]) | 99.9 |
| C-H | COC1C[CH]CC(C(C)(C)C)O1 + hydrogen atom ([H]) | 99.5 |
| C-H | [CH2]OC1CCCC(C(C)(C)C)O1 + hydrogen atom ([H]) | 96.8 |
| C-H | COC1CCC[C](C(C)(C)C)O1 + hydrogen atom ([H]) | 95.8 |
| C-H | CO[C]1CCCC(C(C)(C)C)O1 + hydrogen atom ([H]) | 95.5 |
| C-O | methoxy radical (C[O]) + CC(C)(C)C1CCC[CH]O1 | 91.2 |
| C-C | COC1CCCC([C](C)C)O1 + methyl radical ([CH3]) | 87.9 |
| C-C | COC1CCC[CH]O1 + tert-butyl radical (C[C](C)C) | 85.4 |
| C-O | methyl radical ([CH3]) + CC(C)(C)C1CCCC([O])O1 | 84.6 |

**COC1CCCC(C(C)=O)O1**

| bond | radicals formed | enthalpy of homolysis (kcal/mol) |
| --- | --- | --- |
| C-H | COC1[CH]CCC(C(C)=O)O1 + hydrogen atom ([H]) | 101.3 |
| C-H | COC1CC[CH]C(C(C)=O)O1 + hydrogen atom ([H]) | 100.2 |
| C-H | COC1C[CH]CC(C(C)=O)O1 + hydrogen atom ([H]) | 99.8 |
| C-H | [CH2]OC1CCCC(C(C)=O)O1 + hydrogen atom ([H]) | 97.0 |
| C-H | [CH2]C(=O)C1CCCC(OC)O1 + hydrogen atom ([H]) | 96.6 |
| C-H | CO[C]1CCCC(C(C)=O)O1 + hydrogen atom ([H]) | 95.9 |
| C-O | methoxy radical (C[O]) + CC(=O)C1CCC[CH]O1 | 91.2 |
| C-C | COC1CCCC([C]=O)O1 + methyl radical ([CH3]) | 85.8 |
| C-O | methyl radical ([CH3]) + CC(=O)C1CCCC([O])O1 | 84.4 |
| C-C | COC1CCC[CH]O1 + acetyl radical (C[C]=O) | 81.0 |